Isomers, computed (isolated molecules, 298.15 K):

C5H6N2O5 (±0.2 kcal/mol):

{"isomer": "C=C(CO/C=C\\[N+](=O)[O-])[N+](=O)[O-]", "relative_enthalpy_kcal_per_mol": 3.4}
{"isomer": "C=C(CO/C=C/[N+](=O)[O-])[N+](=O)[O-]", "relative_enthalpy_kcal_per_mol": 0.0}

C19H25N3O (±0.3 kcal/mol):

{"isomer": "c1ccc2oc(NC[C@@H]3C[C@@H]4CCC[C@H]5CCCN[C@]534)nc2c1", "relative_enthalpy_kcal_per_mol": 29.7}
{"isomer": "c1ccc2oc(NC[C@@H]3C[C@@H]4CCC[C@@H]5CCCN[C@@]534)nc2c1", "relative_enthalpy_kcal_per_mol": 2.4}
{"isomer": "c1ccc2oc(NC[C@@H]3C[C@@H]4CCC[C@@H]5CCCN[C@]534)nc2c1", "relative_enthalpy_kcal_per_mol": 7.6}
{"isomer": "c1ccc2oc(NC[C@@H]3C[C@@H]4CCC[C@H]5CCCN[C@@]534)nc2c1", "relative_enthalpy_kcal_per_mol": 0.0}

C9H9FN2O2 (±0.2 kcal/mol):

{"isomer": "O=[N+]([O-])c1ccc([C@@H]2C[N@]2CF)cc1", "relative_enthalpy_kcal_per_mol": 4.7}
{"isomer": "O=[N+]([O-])c1ccc([C@@H]2C[N@@]2CF)cc1", "relative_enthalpy_kcal_per_mol": 0.0}

C6H10N4O2 (±0.2 kcal/mol):

{"isomer": "[N-]=[N+]=NC(=O)[C@@H]1C[C@H](CN)CO1", "relative_enthalpy_kcal_per_mol": 0.0}
{"isomer": "[N-]=[N+]=NC(=O)[C@@H]1C[C@@H](CN)CO1", "relative_enthalpy_kcal_per_mol": 0.3}

C19H37NO3 (±0.3 kcal/mol):

{"isomer": "CCO[C@@H]1CCC[C@](OCC)([C@@H](CCC2CCCCC2)NO)C1", "relative_enthalpy_kcal_per_mol": 0.0}
{"isomer": "CCO[C@@H]1CCC[C@](OCC)([C@H](CCC2CCCCC2)NO)C1", "relative_enthalpy_kcal_per_mol": 4.4}
{"isomer": "CCO[C@@H]1CCC[C@@](OCC)([C@@H](CCC2CCCCC2)NO)C1", "relative_enthalpy_kcal_per_mol": 7.3}

C10H10O4 (±0.2 kcal/mol):

{"isomer": "O=C(/C=C(\\O)[C@@H]1CO1)Cc1ccco1", "relative_enthalpy_kcal_per_mol": 0.0}
{"isomer": "O=C(/C=C(/O)[C@@H]1CO1)Cc1ccco1", "relative_enthalpy_kcal_per_mol": 6.1}

C5H5BN6O2S (±0.7 kcal/mol):

{"isomer": "OB(O)c1nc(/N=N/c2cnc[nH]2)ns1", "relative_enthalpy_kcal_per_mol": 0.0}
{"isomer": "Cc1nnc2nc(SB(O)O)nnc2n1", "relative_enthalpy_kcal_per_mol": 13.4}

C17H14N4O (±0.9 kcal/mol):

{"isomer": "C(#C[C@@H]1CCc2nn[nH]c2OC1)c1ccc2ccncc2c1", "relative_enthalpy_kcal_per_mol": 74.4}
{"isomer": "C(=N\\c1ncccc1COc1cccnc1)/c1ccncc1", "relative_enthalpy_kcal_per_mol": 36.4}
{"isomer": "O=C(Cc1ccnnn1)c1c2c(cc3cccnc13)CCC2", "relative_enthalpy_kcal_per_mol": 45.7}
{"isomer": "O=C(Nc1cccc(/C=C/c2ccccc2)n1)c1cnc[nH]1", "relative_enthalpy_kcal_per_mol": 0.0}